Bond dissociation enthalpies (calculated, gas phase, 298.15 K, ±2 kJ/mol)

CC(C)(C)c1oc(CO)cc1Cc1ccccc1:

{"bond": "C-C", "radicals_formed": "[CH3] + C[C](C)c1oc(CO)cc1Cc1ccccc1", "bond_dissociation_enthalpy_kj_per_mol": 304.1}
{"bond": "C-C", "radicals_formed": "C[C](C)C + OCc1cc(Cc2ccccc2)[c]o1", "bond_dissociation_enthalpy_kj_per_mol": 453.5}
{"bond": "C-C", "radicals_formed": "CC(C)(C)c1o[c]cc1Cc1ccccc1 + [CH2]O", "bond_dissociation_enthalpy_kj_per_mol": 449.7}
{"bond": "C-O", "radicals_formed": "[CH2]c1cc(Cc2ccccc2)c(C(C)(C)C)o1 + [OH]", "bond_dissociation_enthalpy_kj_per_mol": 321.7}
{"bond": "C-C", "radicals_formed": "CC(C)(C)c1[c]cc(CO)o1 + [CH2]c1ccccc1", "bond_dissociation_enthalpy_kj_per_mol": 401.5}
{"bond": "C-C", "radicals_formed": "[CH2]c1cc(CO)oc1C(C)(C)C + [c]1ccccc1", "bond_dissociation_enthalpy_kj_per_mol": 384.1}
{"bond": "C-H", "radicals_formed": "[CH2]C(C)(C)c1oc(CO)cc1Cc1ccccc1 + [H]", "bond_dissociation_enthalpy_kj_per_mol": 426.9}
{"bond": "C-H", "radicals_formed": "CC(C)(C)c1oc([CH]O)cc1Cc1ccccc1 + [H]", "bond_dissociation_enthalpy_kj_per_mol": 337.3}
{"bond": "O-H", "radicals_formed": "CC(C)(C)c1oc(C[O])cc1Cc1ccccc1 + [H]", "bond_dissociation_enthalpy_kj_per_mol": 444.8}
{"bond": "C-H", "radicals_formed": "CC(C)(C)c1oc(CO)[c]c1Cc1ccccc1 + [H]", "bond_dissociation_enthalpy_kj_per_mol": 500.5}
{"bond": "C-H", "radicals_formed": "CC(C)(C)c1oc(CO)cc1[CH]c1ccccc1 + [H]", "bond_dissociation_enthalpy_kj_per_mol": 348.8}
{"bond": "C-H", "radicals_formed": "CC(C)(C)c1oc(CO)cc1Cc1[c]cccc1 + [H]", "bond_dissociation_enthalpy_kj_per_mol": 470.2}
{"bond": "C-H", "radicals_formed": "CC(C)(C)c1oc(CO)cc1Cc1c[c]ccc1 + [H]", "bond_dissociation_enthalpy_kj_per_mol": 470.1}
{"bond": "C-H", "radicals_formed": "CC(C)(C)c1oc(CO)cc1Cc1cc[c]cc1 + [H]", "bond_dissociation_enthalpy_kj_per_mol": 472.4}

CC(C)(C)c1oc(Cl)cc1F:

{"bond": "C-C", "radicals_formed": "[CH3] + C[C](C)c1oc(Cl)cc1F", "bond_dissociation_enthalpy_kj_per_mol": 304.4}
{"bond": "C-C", "radicals_formed": "C[C](C)C + Fc1[c]oc(Cl)c1", "bond_dissociation_enthalpy_kj_per_mol": 470.1}
{"bond": "C-Cl", "radicals_formed": "CC(C)(C)c1o[c]cc1F + [Cl]", "bond_dissociation_enthalpy_kj_per_mol": 421.5}
{"bond": "C-F", "radicals_formed": "CC(C)(C)c1[c]cc(Cl)o1 + [F]", "bond_dissociation_enthalpy_kj_per_mol": 527.7}
{"bond": "C-H", "radicals_formed": "[CH2]C(C)(C)c1oc(Cl)cc1F + [H]", "bond_dissociation_enthalpy_kj_per_mol": 430.5}
{"bond": "C-H", "radicals_formed": "CC(C)(C)c1oc(Cl)[c]c1F + [H]", "bond_dissociation_enthalpy_kj_per_mol": 512.3}

CC(C)(C)c1oc(N)cc1C(F)(F)F:

{"bond": "C-C", "radicals_formed": "[CH3] + C[C](C)c1oc(N)cc1C(F)(F)F", "bond_dissociation_enthalpy_kj_per_mol": 295.6}
{"bond": "C-C", "radicals_formed": "C[C](C)C + Nc1cc(C(F)(F)F)[c]o1", "bond_dissociation_enthalpy_kj_per_mol": 455.0}
{"bond": "C-N", "radicals_formed": "CC(C)(C)c1o[c]cc1C(F)(F)F + [NH2]", "bond_dissociation_enthalpy_kj_per_mol": 467.0}
{"bond": "C-C", "radicals_formed": "CC(C)(C)c1[c]cc(N)o1 + F[C](F)F", "bond_dissociation_enthalpy_kj_per_mol": 479.4}
{"bond": "C-F", "radicals_formed": "CC(C)(C)c1oc(N)cc1[C](F)F + [F]", "bond_dissociation_enthalpy_kj_per_mol": 504.0}
{"bond": "C-H", "radicals_formed": "[CH2]C(C)(C)c1oc(N)cc1C(F)(F)F + [H]", "bond_dissociation_enthalpy_kj_per_mol": 429.1}
{"bond": "N-H", "radicals_formed": "CC(C)(C)c1oc([NH])cc1C(F)(F)F + [H]", "bond_dissociation_enthalpy_kj_per_mol": 332.7}
{"bond": "C-H", "radicals_formed": "CC(C)(C)c1oc(N)[c]c1C(F)(F)F + [H]", "bond_dissociation_enthalpy_kj_per_mol": 508.9}

CC(C)c1cc(-c2ccccc2)oc1CO:

{"bond": "C-C", "radicals_formed": "[CH3] + C[CH]c1cc(-c2ccccc2)oc1CO", "bond_dissociation_enthalpy_kj_per_mol": 326.0}
{"bond": "C-C", "radicals_formed": "C[CH]C + OCc1[c]cc(-c2ccccc2)o1", "bond_dissociation_enthalpy_kj_per_mol": 454.3}
{"bond": "C-C", "radicals_formed": "CC(C)c1c[c]oc1CO + [c]1ccccc1", "bond_dissociation_enthalpy_kj_per_mol": 533.1}
{"bond": "C-C", "radicals_formed": "CC(C)c1[c]oc(-c2ccccc2)c1 + [CH2]O", "bond_dissociation_enthalpy_kj_per_mol": 453.3}
{"bond": "C-O", "radicals_formed": "[CH2]c1oc(-c2ccccc2)cc1C(C)C + [OH]", "bond_dissociation_enthalpy_kj_per_mol": 315.8}
{"bond": "C-H", "radicals_formed": "[CH2]C(C)c1cc(-c2ccccc2)oc1CO + [H]", "bond_dissociation_enthalpy_kj_per_mol": 426.0}
{"bond": "C-H", "radicals_formed": "C[C](C)c1cc(-c2ccccc2)oc1CO + [H]", "bond_dissociation_enthalpy_kj_per_mol": 370.6}
{"bond": "C-H", "radicals_formed": "CC(C)c1[c]c(-c2ccccc2)oc1CO + [H]", "bond_dissociation_enthalpy_kj_per_mol": 497.6}
{"bond": "C-H", "radicals_formed": "CC(C)c1cc(-c2[c]cccc2)oc1CO + [H]", "bond_dissociation_enthalpy_kj_per_mol": 471.6}
{"bond": "C-H", "radicals_formed": "CC(C)c1cc(-c2c[c]ccc2)oc1CO + [H]", "bond_dissociation_enthalpy_kj_per_mol": 471.3}
{"bond": "C-H", "radicals_formed": "CC(C)c1cc(-c2cc[c]cc2)oc1CO + [H]", "bond_dissociation_enthalpy_kj_per_mol": 473.0}
{"bond": "C-H", "radicals_formed": "CC(C)c1cc(-c2ccccc2)oc1[CH]O + [H]", "bond_dissociation_enthalpy_kj_per_mol": 334.5}
{"bond": "O-H", "radicals_formed": "CC(C)c1cc(-c2ccccc2)oc1C[O] + [H]", "bond_dissociation_enthalpy_kj_per_mol": 445.7}

CC(C)c1cc(Br)oc1N:

{"bond": "C-C", "radicals_formed": "[CH3] + C[CH]c1cc(Br)oc1N", "bond_dissociation_enthalpy_kj_per_mol": 319.6}
{"bond": "C-C", "radicals_formed": "C[CH]C + Nc1[c]cc(Br)o1", "bond_dissociation_enthalpy_kj_per_mol": 453.9}
{"bond": "C-Br", "radicals_formed": "CC(C)c1c[c]oc1N + [Br]", "bond_dissociation_enthalpy_kj_per_mol": 357.3}
{"bond": "C-N", "radicals_formed": "CC(C)c1[c]oc(Br)c1 + [NH2]", "bond_dissociation_enthalpy_kj_per_mol": 463.9}
{"bond": "C-H", "radicals_formed": "[CH2]C(C)c1cc(Br)oc1N + [H]", "bond_dissociation_enthalpy_kj_per_mol": 426.0}
{"bond": "C-H", "radicals_formed": "C[C](C)c1cc(Br)oc1N + [H]", "bond_dissociation_enthalpy_kj_per_mol": 363.8}
{"bond": "C-H", "radicals_formed": "CC(C)c1[c]c(Br)oc1N + [H]", "bond_dissociation_enthalpy_kj_per_mol": 502.7}
{"bond": "N-H", "radicals_formed": "CC(C)c1cc(Br)oc1[NH] + [H]", "bond_dissociation_enthalpy_kj_per_mol": 316.1}

CC(C)c1cc(Br)oc1S(C)(=O)=O:

{"bond": "C-C", "radicals_formed": "[CH3] + C[CH]c1cc(Br)oc1S(C)(=O)=O", "bond_dissociation_enthalpy_kj_per_mol": 324.3}
{"bond": "C-C", "radicals_formed": "C[CH]C + CS(=O)(=O)c1[c]cc(Br)o1", "bond_dissociation_enthalpy_kj_per_mol": 465.5}
{"bond": "C-Br", "radicals_formed": "CC(C)c1c[c]oc1S(C)(=O)=O + [Br]", "bond_dissociation_enthalpy_kj_per_mol": 358.2}
{"bond": "C-S", "radicals_formed": "CC(C)c1[c]oc(Br)c1 + C[S](=O)=O", "bond_dissociation_enthalpy_kj_per_mol": 365.9}
{"bond": "C-S", "radicals_formed": "CC(C)c1cc(Br)oc1[S](=O)=O + [CH3]", "bond_dissociation_enthalpy_kj_per_mol": 306.2}
{"bond": "C-H", "radicals_formed": "[CH2]C(C)c1cc(Br)oc1S(C)(=O)=O + [H]", "bond_dissociation_enthalpy_kj_per_mol": 426.3}
{"bond": "C-H", "radicals_formed": "C[C](C)c1cc(Br)oc1S(C)(=O)=O + [H]", "bond_dissociation_enthalpy_kj_per_mol": 374.2}
{"bond": "C-H", "radicals_formed": "CC(C)c1[c]c(Br)oc1S(C)(=O)=O + [H]", "bond_dissociation_enthalpy_kj_per_mol": 505.0}
{"bond": "C-H", "radicals_formed": "[CH2]S(=O)(=O)c1oc(Br)cc1C(C)C + [H]", "bond_dissociation_enthalpy_kj_per_mol": 434.6}